# Deprotonation enthalpies of CC(=O)NC1=NNCC1, computed (gas phase, 298.15 K, from a machine-learned potential, ±0.5 kcal/mol)

ion formed,atom,deprotonation enthalpy (kcal/mol)
CC(=O)[N-]C1=NNCC1,N,349.3
[CH2-]C(=O)NC1=NNCC1,C,365.4
CC(=O)NC1=N[N-]CC1,N,366.1